Calculated conformers (gas phase, atoms numbered as in the SMILES, hydrogens last, machine-learned potential, ±0.4 kJ/mol):

C=C[C@@H]1C[C@@H](NO)[C@@](OC(F)(F)F)(C(=O)OCF)N1

conformer,shape,ΔE (kJ/mol)
1,C1-C2-C3-C4 117°; C4-C5-N6-O7 60°; C5-N6-O7-H28 -118°; C5-C8-O9-C10 -168°; C8-O9-C10-F11 -151°,0.00
2,C1-C2-C3-C4 114°; C4-C5-N6-O7 60°; C5-N6-O7-H28 -119°; C5-C8-O9-C10 -163°; C8-O9-C10-F11 93°,7.77
3,C1-C2-C3-C4 118°; C4-C5-N6-O7 57°; C5-N6-O7-H28 -119°; C5-C8-O9-C10 -90°; C8-O9-C10-F11 52°,13.75
4,C1-C2-C3-C4 -21°; C4-C5-N6-O7 -63°; C5-N6-O7-H28 -121°; C5-C8-O9-C10 -176°; C8-O9-C10-F11 180°,14.00
5,C1-C2-C3-C4 -121°; C4-C5-N6-O7 -64°; C5-N6-O7-H28 -122°; C5-C8-O9-C10 61°; C8-O9-C10-F11 165°; hydrogen bond N6-H···O15 2.20 Å,22.85

C=C[C@@H]1C[C@@H](NO)[C@](OC(F)(F)F)(C(=O)OCF)N1

conformer,shape,ΔE (kJ/mol)
1,C1-C2-C3-C4 -128°; C4-C5-N6-O7 -177°; C5-N6-O7-H28 124°; C5-C8-O9-C10 155°; C8-O9-C10-F11 38°,0.00
2,C1-C2-C3-C4 107°; C4-C5-N6-O7 -82°; C5-N6-O7-H28 126°; C5-C8-O9-C10 163°; C8-O9-C10-F11 38°,6.61
3,C1-C2-C3-C4 -10°; C4-C5-N6-O7 -178°; C5-N6-O7-H28 126°; C5-C8-O9-C10 152°; C8-O9-C10-F11 159°,18.66
4,C1-C2-C3-C4 -124°; C4-C5-N6-O7 -56°; C5-N6-O7-H28 -123°; C5-C8-O9-C10 -74°; C8-O9-C10-F11 47°,21.36
5,C1-C2-C3-C4 -9°; C4-C5-N6-O7 -82°; C5-N6-O7-H28 129°; C5-C8-O9-C10 162°; C8-O9-C10-F11 36°,23.39

C=C[C@@H]1C[C@H](NO)[C@@](OC(F)(F)F)(C(=O)OCF)N1

conformer,shape,ΔE (kJ/mol)
1,C1-C2-C3-C4 -119°; C4-C5-N6-O7 177°; C5-N6-O7-H28 -124°; C5-C8-O9-C10 -155°; C8-O9-C10-F11 86°,0.00
2,C1-C2-C3-C4 -117°; C4-C5-N6-O7 165°; C5-N6-O7-H28 116°; C5-C8-O9-C10 -159°; C8-O9-C10-F11 87°,7.61
3,C1-C2-C3-C4 109°; C4-C5-N6-O7 -34°; C5-N6-O7-H28 -103°; C5-C8-O9-C10 -164°; C8-O9-C10-F11 -35°,10.36
4,C1-C2-C3-C4 -115°; C4-C5-N6-O7 78°; C5-N6-O7-H28 -127°; C5-C8-O9-C10 -165°; C8-O9-C10-F11 -154°,17.37
5,C1-C2-C3-C4 110°; C4-C5-N6-O7 -50°; C5-N6-O7-H28 -60°; C5-C8-O9-C10 -166°; C8-O9-C10-F11 -157°; hydrogen bond O7-H···O9 2.00 Å,18.97

CCOB(O)[C@@H]1C[C@@H]1C#C[C@H]1CCNCO[C@@H]1C(C)=O

conformer,shape,ΔE (kJ/mol)
1,C1-C2-O3-B4 84°; C2-O3-B4-O5 1°; O3-B4-O5-H26 -175°; O3-B4-C6-C7 -148°; O16-C17-C18-C19 43°,0.00
2,C1-C2-O3-B4 -77°; C2-O3-B4-O5 -1°; O3-B4-O5-H26 -179°; O3-B4-C6-C7 31°; O16-C17-C18-C19 -69°,8.17
3,C1-C2-O3-B4 -174°; C2-O3-B4-O5 -5°; O3-B4-O5-H26 178°; O3-B4-C6-C7 5°; O16-C17-C18-C19 83°,12.13
4,C1-C2-O3-B4 113°; C2-O3-B4-O5 174°; O3-B4-O5-H26 176°; O3-B4-C6-C7 -45°; O16-C17-C18-C19 165°; hydrogen bond N14-H···O5 2.22 Å,20.06
5,C1-C2-O3-B4 179°; C2-O3-B4-O5 2°; O3-B4-O5-H26 -4°; O3-B4-C6-C7 179°; O16-C17-C18-C19 82°,23.55